Electron affinities of radicals, calculated (gas phase, 298.15 K, ±3 kJ/mol)

radical: anion; electron affinity (kJ/mol)
[C]#CCSCC(C)(Sc1nnno1)P(C)C: [C-]#CCSCC(C)(Sc1nnno1)P(C)C; 358